Electron affinities of radicals, computed (isolated molecules, 298.15 K, ±0.5 kcal/mol)

{"radical": "[CH2]C(=O)Nc1ccc2cc(F)oc2c1", "anion": "[CH2-]C(=O)Nc1ccc2cc(F)oc2c1", "electron_affinity_kcal_per_mol": 46.8}
{"radical": "CC(=O)[N]c1ccc2cc(F)oc2c1", "anion": "CC(=O)[N-]c1ccc2cc(F)oc2c1", "electron_affinity_kcal_per_mol": 63.2}
{"radical": "[C]#CC(N)C(=O)NCC#N", "anion": "[C-]#CC(N)C(=O)NCC#N", "electron_affinity_kcal_per_mol": 88.9}
{"radical": "C#C[C](N)C(=O)NCC#N", "anion": "C#C[C-](N)C(=O)NCC#N", "electron_affinity_kcal_per_mol": 37.7}
{"radical": "C#CC(N)C(=O)[N]CC#N", "anion": "C#CC(N)C(=O)[N-]CC#N", "electron_affinity_kcal_per_mol": 85.6}
{"radical": "C#CC(N)C(=O)N[CH]C#N", "anion": "C#CC(N)C(=O)N[CH-]C#N", "electron_affinity_kcal_per_mol": 37.4}
{"radical": "CC(C)(C)C1CCCC(c2ccccc2)[N]1", "anion": "CC(C)(C)C1CCCC(c2ccccc2)[N-]1", "electron_affinity_kcal_per_mol": 29.6}
{"radical": "[C]#CCCOC(=S)CNC(C)=O", "anion": "[C-]#CCCOC(=S)CNC(C)=O", "electron_affinity_kcal_per_mol": 86.4}
{"radical": "C#CCCOC(=S)C[N]C(C)=O", "anion": "C#CCCOC(=S)C[N-]C(C)=O", "electron_affinity_kcal_per_mol": 70.3}
{"radical": "C#CCCOC(=S)CNC([CH2])=O", "anion": "C#CCCOC(=S)CNC([CH2-])=O", "electron_affinity_kcal_per_mol": 41.9}